**Computed bond dissociation enthalpy by substituent (gas phase, 298.15 K, ±0.02 eV)**

substituent	molecule	product	bond dissociation enthalpy (eV)
phenyl	COCNCc1ccccc1	COC[NH] + [CH2]c1ccccc1	3.139
formyl	COCNCC=O	COC[NH] + [CH2]C=O	3.381
acetamido	COCNCNC(C)=O	COC[NH] + [CH2]NC(C)=O	3.555
cyclopropyl	COCNCC1CC1	COC[NH] + [CH2]C1CC1	3.565
H	CNCOC	[CH3] + COC[NH]	3.604
methyl	CCNCOC	[CH2]C + COC[NH]	3.641
tert-butyl	COCNCC(C)(C)C	COC[NH] + [CH2]C(C)(C)C	3.684
bromo	COCNCBr	COC[NH] + [CH2]Br	3.818